Calculated torsional energies (gas phase, the rest relaxed at each angle, atoms numbered as in the SMILES, hydrogens last, ±0.4 kJ/mol)

**C=C(C)c1ccc(F)cc1**

C1-C2-C4-C5 angle (degrees): torsional energy (kJ/mol)
0: 1
60: 4
120: 4
180: 1
240: 4
300: 4

**Cc1ccc(C(=O)C=O)cc1**

C4-C5-C6-O7 angle (degrees): torsional energy (kJ/mol)
0: 0
60: 15
120: 14
180: 0
240: 14
300: 15

**C#CC(=C)C=C**

C2-C3-C5-C6 angle (degrees): torsional energy (kJ/mol)
0: 0
60: 23
120: 17
180: 15
240: 17
300: 23